# Isomers of C10H9NO3 (calculated, isolated molecules, 298.15 K, machine-learned potential, ±0.6 kcal/mol)

isomer: enthalpy above the lowest of these (kcal/mol)
O=C(O)c1cccc2cc(CO)[nH]c12: 0.0
O=C(O)c1cc2cccc(CO)c2[nH]1: 1.8
COc1cc2cccc(C(=O)O)c2[nH]1: 6.9
COC(=O)c1cccc2cc(O)[nH]c12: 7.9
COC(=O)c1cc2cccc(O)c2[nH]1: 10.0
COc1cccc2cc(C(=O)O)[nH]c12: 10.1
CC(=O)Oc1cc2cccc(O)c2[nH]1: 13.1
CC(=O)Oc1ccc(-c2ccco2)[nH]1: 34.2